# Electron affinities of radicals, computed (isolated molecules, 298.15 K, ±0.5 kcal/mol)

radical: anion, electron affinity (kcal/mol)
[O]C1C=CC=CC=C1: [O-]C1C=CC=CC=C1, 50.6